Enthalpies of isomers (computed, gas phase, 298.15 K)

C10H19OP (±0.2 kcal/mol)

isomer: relative enthalpy (kcal/mol)
- CC(=O)[C@H]1CC[C@@H](P(C)C)CC1: 1.5
- CC(=O)[C@H]1CC[C@H](P(C)C)CC1: 0.0

C7H10F4 (±0.5 kcal/mol)

- FC[C@@H]1CC[C@@H](C(F)(F)F)C1: 8.3
- C[C@@H]1CC[C@@H](C(F)(F)F)[C@@H]1F: 5.1
- F[C@@H]1CCCC[C@@H]1C(F)(F)F: 2.6
- F[C@@H]1CCC[C@H](C(F)(F)F)C1: 0.5
- FC(F)(F)[C@H]1CC[C@@H](F)CC1: 0.0

C11H13NO (±0.2 kcal/mol)

- c1cc2c(cn1)[C@@H]1OCC[C@H]1CC2: 3.8
- c1cc2c(cn1)[C@@H]1OCC[C@@H]1CC2: 0.0

C6H11NO (±0.18 kcal/mol)

- N/C=C(/O)CC1CC1: 5.5
- N/C=C(\O)CC1CC1: 0.0

C6H9NO3S (±0.2 kcal/mol)

- CC(=O)N[C@@H]1C[C@@H](S)C(=O)O1: 0.8
- CC(=O)N[C@@H]1C[C@H](S)C(=O)O1: 0.0

C8H16S (±0.19 kcal/mol)

- CS[C@@H]1C[C@@H]1C(C)(C)C: 3.2
- CS[C@@H]1C[C@H]1C(C)(C)C: 0.0

C6H10O3S (±0.5 kcal/mol)

- C[S@@](=O)[C@H]1CC[C@H](O)C1=O: 23.9
- CC(=O)CCC(=O)[S@@](C)=O: 23.3
- CO[C@@H]1C[C@@H](SC)OC1=O: 14.3
- COC(=O)[C@@H]1C[C@H](S)CO1: 12.7
- CS(=O)(=O)[C@@H]1CCCC1=O: 9.4
- COC(=O)[C@@H]1CO[C@@H](S)C1: 9.2
- CO[C@@H]1C[C@@H](SC)C(=O)O1: 6.8
- CC(=O)O[C@@H]1CO[C@@H](S)C1: 4.9
- CS[C@@H]1CO[C@@H](C(=O)O)C1: 3.5
- CS[C@@H]1C[C@@H](CO)OC1=O: 1.6
- CS[C@@H]1C[C@@H](CO)C(=O)O1: 0.9
- CS[C@@H]1C[C@@H](C(=O)O)CO1: 0.0

C3H5BrFNO (±0.17 kcal/mol)

- O/N=C(\CF)CBr: 0.2
- O/N=C(/CF)CBr: 0.0